Computed bonds broken and formed (isolated molecules, 298.15 K, bond dissociation enthalpies in kJ/mol, from a machine-learned potential, ±1.9 kJ/mol)

Oc1cocc1F + methane (C) → COc1cocc1F + hydrogen ([H][H]): ΔH 94.9 kJ/mol
  broken: O-H in Oc1cocc1F 346.1, C-H in methane (C) 438.0
  formed: O-C in COc1cocc1F 253.8, H-H in hydrogen ([H][H]) 435.4